**Electron affinities of radicals, calculated (gas phase, 298.15 K, from a machine-learned potential, ±0.03 eV)**

radical: anion, electron affinity (eV)
[O]OCc1ccc(C(F)(F)F)cc1: [O-]OCc1ccc(C(F)(F)F)cc1, 1.848
O=Cc1cc2c(c([N]Cc3ccccc3)c1)CCC2: O=Cc1cc2c(c([N-]Cc3ccccc3)c1)CCC2, 2.236